Computed deprotonation enthalpies (gas phase, 298.15 K, ±2 kJ/mol):

**ON=Cc1c[nH]nn1**

ion formed,atom,deprotonation enthalpy (kJ/mol)
ON=Cc1c[n-]nn1,N,1368.1
[O-]N=Cc1c[nH]nn1,O,1470.1

**COC(C)C(=O)O**

ion formed,atom,deprotonation enthalpy (kJ/mol)
COC(C)C(=O)[O-],O,1426.4
CO[C-](C)C(=O)O,C,1552.7

**CC(=O)NC1COCO1**

ion formed,atom,deprotonation enthalpy (kJ/mol)
CC(=O)[N-]C1COCO1,N,1466.0
[CH2-]C(=O)NC1COCO1,C,1545.7

**CC(O)(O)c1ccc(C(F)(F)F)cc1**

ion formed,atom,deprotonation enthalpy (kJ/mol)
CC([O-])(O)c1ccc(C(F)(F)F)cc1,O,1469.2

**CC(=O)Nc1cnnc(F)c1OCC(C(C)(C)C#N)C(N)(O)NO**

ion formed,atom,deprotonation enthalpy (kJ/mol)
CC(=O)[N-]c1cnnc(F)c1OCC(C(C)(C)C#N)C(N)(O)NO,N,1365.0
CC(=O)Nc1cnnc(F)c1OCC(C(C)(C)C#N)C(N)([O-])NO,O,1366.9
[CH2-]C(=O)Nc1cnnc(F)c1OCC(C(C)(C)C#N)C(N)(O)NO,C,1426.2
CC(=O)Nc1cnnc(F)c1OCC(C(C)(C)C#N)C([NH-])(O)NO,N,1439.1
CC(=O)Nc1cnnc(F)c1OCC(C(C)(C)C#N)C(N)(O)[N-]O,N,1470.7

**CC(=O)OCC(=O)N(C)CC(F)(F)F**

ion formed,atom,deprotonation enthalpy (kJ/mol)
[CH2-]C(=O)OCC(=O)N(C)CC(F)(F)F,C,1502.5
CC(=O)O[CH-]C(=O)N(C)CC(F)(F)F,C,1509.4

**O=C1OCC(c2ccncc2)C1OC(F)(F)F**

ion formed,atom,deprotonation enthalpy (kJ/mol)
O=C1OCC(c2ccncc2)[C-]1OC(F)(F)F,C,1447.3

**CC(=O)Nc1ccc2ccc(CO)nc2c1**

ion formed,atom,deprotonation enthalpy (kJ/mol)
CC(=O)[N-]c1ccc2ccc(CO)nc2c1,N,1425.7
[CH2-]C(=O)Nc1ccc2ccc(CO)nc2c1,C,1502.2
CC(=O)Nc1ccc2ccc(C[O-])nc2c1,O,1533.2

**CC(C)(N)CC=O**

ion formed,atom,deprotonation enthalpy (kJ/mol)
CC(C)(N)[CH-]C=O,C,1499.8
CC(C)([NH-])CC=O,N,1610.7

**C=Cc1ccc(C)[nH]1**

ion formed,atom,deprotonation enthalpy (kJ/mol)
C=Cc1ccc(C)[n-]1,N,1480.1